Calculated bond dissociation enthalpies (gas phase, 298.15 K, from a machine-learned potential, ±0.02 eV):

Nc1ncc(C2CC2)cn1

bond	radicals formed	bond dissociation enthalpy (eV)
C-C	Nc1nc[c]cn1 + [CH]1CC1	4.976
C-N	[NH2] (amino radical) + [c]1ncc(C2CC2)cn1	4.796
C-H	Nc1ncc(C2[CH]C2)cn1 + [H] (hydrogen atom)	4.692
C-H	Nc1n[c]c(C2CC2)cn1 + [H] (hydrogen atom)	4.563
N-H	[NH]c1ncc(C2CC2)cn1 + [H] (hydrogen atom)	4.399
C-H	Nc1ncc([C]2CC2)cn1 + [H] (hydrogen atom)	4.239

O=C(O)c1ccc2cc(F)oc2c1

bond	radicals formed	bond dissociation enthalpy (eV)
C-F	O=C(O)c1ccc2c[c]oc2c1 + [F] (fluorine atom)	5.698
C-H	O=C(O)c1ccc2[c]c(F)oc2c1 + [H] (hydrogen atom)	5.305
C-H	O=C(O)c1[c]c2oc(F)cc2cc1 + [H] (hydrogen atom)	5.053
C-H	O=C(O)c1[c]cc2cc(F)oc2c1 + [H] (hydrogen atom)	4.960
C-H	O=C(O)c1c[c]c2cc(F)oc2c1 + [H] (hydrogen atom)	4.948
O-H	[O]C(=O)c1ccc2cc(F)oc2c1 + [H] (hydrogen atom)	4.753
C-O	O=[C]c1ccc2cc(F)oc2c1 + [OH] (hydroxyl radical)	4.750
C-C	O=[C]O + Fc1cc2cc[c]cc2o1	4.675

O=C1CC([N+](=O)[O-])CN1C1CC1

bond	radicals formed	bond dissociation enthalpy (eV)
C-H	O=C1CC([N+](=O)[O-])CN1C1[CH]C1 + [H] (hydrogen atom)	4.760
C-N	O=C1CC([N+](=O)[O-])C[N]1 + [CH]1CC1	4.495
C-H	O=C1CC([N+](=O)[O-])CN1[C]1CC1 + [H] (hydrogen atom)	4.417
C-H	O=C1[CH]C([N+](=O)[O-])CN1C1CC1 + [H] (hydrogen atom)	4.221
C-H	O=C1C[C]([N+](=O)[O-])CN1C1CC1 + [H] (hydrogen atom)	4.071
C-H	O=C1CC([N+](=O)[O-])[CH]N1C1CC1 + [H] (hydrogen atom)	3.929
C-N	O=C1C[CH]CN1C1CC1 + O=[N+][O-]	2.552

NCC1CCCC(CN)N1

bond	radicals formed	bond dissociation enthalpy (eV)
C-H	NCC1[CH]CCC(CN)N1 + [H] (hydrogen atom)	4.353
N-H	[NH]CC1CCCC(CN)N1 + [H] (hydrogen atom)	4.297
C-H	NCC1C[CH]CC(CN)N1 + [H] (hydrogen atom)	4.260
N-H	NCC1CCCC(CN)[N]1 + [H] (hydrogen atom)	4.103
C-H	N[CH]C1CCCC(CN)N1 + [H] (hydrogen atom)	3.976
C-H	NC[C]1CCCC(CN)N1 + [H] (hydrogen atom)	3.912
C-N	[NH2] (amino radical) + [CH2]C1CCCC(CN)N1	3.716
C-C	[CH2]N + NCC1CCC[CH]N1	3.268

C1=CN(c2ccncc2)C=CN1

bond	radicals formed	bond dissociation enthalpy (eV)
C-H	[c]1cnccc1N1C=CNC=C1 + [H] (hydrogen atom)	4.876
C-H	[c]1cc(N2C=CNC=C2)ccn1 + [H] (hydrogen atom)	4.649
C-H	[C]1=CN(c2ccncc2)C=CN1 + [H] (hydrogen atom)	4.452
C-H	[C]1=CNC=CN1c1ccncc1 + [H] (hydrogen atom)	4.413
C-N	C1=CNC=C[N]1 + [c]1ccncc1	2.872
N-H	C1=CN(c2ccncc2)C=C[N]1 + [H] (hydrogen atom)	2.808

O=c1cc(CCO)oc2ccccc12

bond	radicals formed	bond dissociation enthalpy (eV)
C-H	O=c1[c]c(CCO)oc2ccccc12 + [H] (hydrogen atom)	5.044
C-H	O=c1cc(CCO)oc2ccc[c]c12 + [H] (hydrogen atom)	5.006
C-H	O=c1cc(CCO)oc2[c]cccc12 + [H] (hydrogen atom)	4.994
C-H	O=c1cc(CCO)oc2cc[c]cc12 + [H] (hydrogen atom)	4.926
C-H	O=c1cc(CCO)oc2c[c]ccc12 + [H] (hydrogen atom)	4.905
C-C	O=c1c[c]oc2ccccc12 + [CH2]CO	4.628
O-H	[O]CCc1cc(=O)c2ccccc2o1 + [H] (hydrogen atom)	4.598
C-H	O=c1cc(C[CH]O)oc2ccccc12 + [H] (hydrogen atom)	4.138
C-O	[CH2]Cc1cc(=O)c2ccccc2o1 + [OH] (hydroxyl radical)	4.127
C-H	O=c1cc([CH]CO)oc2ccccc12 + [H] (hydrogen atom)	3.917
C-C	[CH2]c1cc(=O)c2ccccc2o1 + [CH2]O	3.274

C=Cc1ccccc1N(C)CSC1CCC2CCCCCC2CC1

bond	radicals formed	bond dissociation enthalpy (eV)
C-C	[CH]=C (vinyl radical) + CN(CSC1CCC2CCCCCC2CC1)c1[c]cccc1	4.979
C-H	C=Cc1c[c]ccc1N(C)CSC1CCC2CCCCCC2CC1 + [H] (hydrogen atom)	4.908
C-H	C=Cc1ccc[c]c1N(C)CSC1CCC2CCCCCC2CC1 + [H] (hydrogen atom)	4.875
C-H	C=Cc1cc[c]cc1N(C)CSC1CCC2CCCCCC2CC1 + [H] (hydrogen atom)	4.871
C-H	C=Cc1[c]cccc1N(C)CSC1CCC2CCCCCC2CC1 + [H] (hydrogen atom)	4.866
C-H	[CH]=Cc1ccccc1N(C)CSC1CCC2CCCCCC2CC1 + [H] (hydrogen atom)	4.823
C-H	C=[C]c1ccccc1N(C)CSC1CCC2CCCCCC2CC1 + [H] (hydrogen atom)	4.454
C-H	C=Cc1ccccc1N(C)CSC1[CH]CC2CCCCCC2CC1 + [H] (hydrogen atom)	4.263
C-H	C=Cc1ccccc1N(C)CSC1CCC2CC[CH]CCC2CC1 + [H] (hydrogen atom)	4.252
C-H	C=Cc1ccccc1N(C)CSC1C[CH]C2CCCCCC2CC1 + [H] (hydrogen atom)	4.212
C-H	C=Cc1ccccc1N(C)CSC1CCC2C[CH]CCCC2CC1 + [H] (hydrogen atom)	4.211
C-H	C=Cc1ccccc1N(C)CSC1CCC2[CH]CCCCC2CC1 + [H] (hydrogen atom)	4.189
C-N	C=Cc1[c]cccc1 + C[N]CSC1CCC2CCCCCC2CC1	4.183
C-H	C=Cc1ccccc1N(C)[CH]SC1CCC2CCCCCC2CC1 + [H] (hydrogen atom)	4.036
C-H	[CH2]N(CSC1CCC2CCCCCC2CC1)c1ccccc1C=C + [H] (hydrogen atom)	4.034
C-H	C=Cc1ccccc1N(C)CSC1CC[C]2CCCCCC2CC1 + [H] (hydrogen atom)	3.963
C-H	C=Cc1ccccc1N(C)CS[C]1CCC2CCCCCC2CC1 + [H] (hydrogen atom)	3.950
C-S	C=Cc1ccccc1N(C)C[S] + [CH]1CCC2CCCCCC2CC1	3.240
C-N	C=Cc1ccccc1[N]CSC1CCC2CCCCCC2CC1 + [CH3] (methyl radical)	3.176
C-S	[CH2]N(C)c1ccccc1C=C + [S]C1CCC2CCCCCC2CC1	3.028
C-N	C=Cc1ccccc1[N]C + [CH2]SC1CCC2CCCCCC2CC1	2.857

CSc1cc([N+](=O)[O-])c(N)[nH]1

bond	radicals formed	bond dissociation enthalpy (eV)
C-H	CSc1[c]c([N+](=O)[O-])c(N)[nH]1 + [H] (hydrogen atom)	5.303
C-N	CSc1cc([N+](=O)[O-])[c][nH]1 + [NH2] (amino radical)	5.132
C-H	[CH2]Sc1cc([N+](=O)[O-])c(N)[nH]1 + [H] (hydrogen atom)	4.126
C-S	C[S] + Nc1[nH][c]cc1[N+](=O)[O-]	4.125
C-N	CSc1c[c]c(N)[nH]1 + O=[N+][O-]	3.703
N-H	CSc1cc([N+](=O)[O-])c([NH])[nH]1 + [H] (hydrogen atom)	3.576
N-H	CSC1=CC([N+](=O)[O-])=C(N)[N]1 + [H] (hydrogen atom)	3.312
C-S	[CH3] (methyl radical) + Nc1[nH]c([S])cc1[N+](=O)[O-]	2.445